# Acidities (computed, gas phase, 298.15 K, ±0.5 kcal/mol)

## CC(=O)OCC(C)(C)Cl

ion formed              atom  deprotonation enthalpy (kcal/mol)
[CH2-]C(=O)OCC(C)(C)Cl  C     364.0

## CC(=O)OCC(C)(C)F

ion formed             atom  deprotonation enthalpy (kcal/mol)
[CH2-]C(=O)OCC(C)(C)F  C     365.7